**Isomers (calculated, isolated molecules, 298.15 K)**

**C12H15N5O4 (±0.9 kcal/mol)**

isomer	enthalpy above the lowest of these (kcal/mol)
C[C@@H]1c2[nH]c([N+](=O)[O-])c(C(=O)O)c2[C@@](N)(C#N)C[C@@H]1CN	40.0
COC(=O)c1c[nH]nc1C(=O)O[C@@]1(C#N)C[C@H](N)C[C@@H]1N	0.0

**C7H12N2O2 (±0.2 kcal/mol)**

isomer	enthalpy above the lowest of these (kcal/mol)
CC(=O)NCN(C)/C=C\C=O	0.9
CC(=O)NCN(C)/C=C/C=O	0.0

**C7H10O2 (±0.19 kcal/mol)**

isomer	enthalpy above the lowest of these (kcal/mol)
COC/C=C\C=C/C=O	4.6
COC/C=C/C=C\C=O	1.8
COC/C=C\C=C\C=O	1.7
COC/C=C/C=C/C=O	0.0